Computed proton affinities (isolated molecules, 298.15 K, ±1.8 kJ/mol)

OOCOC(F)(F)F

ion formed         atom  proton affinity (kJ/mol)
O[OH+]COC(F)(F)F   O     689
[OH2+]OCOC(F)(F)F  O     681

C=CCOOC

ion formed   atom  proton affinity (kJ/mol)
C=CC[OH+]OC  O     780
C=CCO[OH+]C  O     778

CC#CCOOC

ion formed    atom  proton affinity (kJ/mol)
CC#CCO[OH+]C  O     784
CC#CC[OH+]OC  O     778

CCOOC

ion formed  atom  proton affinity (kJ/mol)
CC[OH+]OC   O     774
CCO[OH+]C   O     765

COCCOOC

ion formed   atom  proton affinity (kJ/mol)
COOCC[OH+]C  O     856

COCOOC

ion formed  atom  proton affinity (kJ/mol)
COOC[OH+]C  O     808
COCO[OH+]C  O     775
COC[OH+]OC  O     774

COOCB(O)O

ion formed     atom  proton affinity (kJ/mol)
C[OH+]OCB(O)O  O     801
CO[OH+]CB(O)O  O     793

COOCBr

ion formed  atom  proton affinity (kJ/mol)
C[OH+]OCBr  O     737
CO[OH+]CBr  O     716